Deprotonation enthalpies (computed, isolated molecules, 298.15 K, ±0.02 eV):

NCC(N)C(=O)OCC(N)=O:

ion formed: atom, deprotonation enthalpy (eV)
- [NH-]C(=O)COC(=O)C(N)CN: N, 15.157
- NC[C-](N)C(=O)OCC(N)=O: C, 15.537
- NCC(N)C(=O)O[CH-]C(N)=O: C, 16.099
- [NH-]C(CN)C(=O)OCC(N)=O: N, 16.333

NCC(N)C(=O)OCC=O:

- NCC(N)C(=O)O[CH-]C=O: C, 15.208
- NC[C-](N)C(=O)OCC=O: C, 15.528
- [NH-]C(CN)C(=O)OCC=O: N, 16.288
- [NH-]CC(N)C(=O)OCC=O: N, 16.460

NCC(N)C(=O)OCO:

- NC[C-](N)C(=O)OCO: C, 15.576
- [NH-]C(CN)C(=O)OCO: N, 16.447
- [NH-]CC(N)C(=O)OCO: N, 16.527

NCC(N)C(=O)OC[N+](=O)[O-]:

- NCC(N)C(=O)O[CH-][N+](=O)[O-]: C, 14.982
- NC[C-](N)C(=O)OC[N+](=O)[O-]: C, 15.269
- [NH-]C(CN)C(=O)OC[N+](=O)[O-]: N, 16.248
- [NH-]CC(N)C(=O)OC[N+](=O)[O-]: N, 16.293

NCC(N)C(=O)OCc1ccccc1:

- NC[C-](N)C(=O)OCc1ccccc1: C, 15.792
- [NH-]C(CN)C(=O)OCc1ccccc1: N, 16.347
- [NH-]CC(N)C(=O)OCc1ccccc1: N, 16.655

NCCOC(=O)C(N)Br:

- NCCOC(=O)[C-](N)Br: C, 15.803
- [NH-]CCOC(=O)C(N)Br: N, 16.782

NCCOC(=O)C(N)C(=O)O:

- NCCOC(=O)C(N)C(=O)[O-]: O, 14.277
- NCCOC(=O)[C-](N)C(=O)O: C, 14.587

NCCOC(=O)C(N)C(F)(F)F:

- NCCOC(=O)[C-](N)C(F)(F)F: C, 15.273
- [NH-]C(C(=O)OCCN)C(F)(F)F: N, 15.933
- [NH-]CCOC(=O)C(N)C(F)(F)F: N, 16.719